Computed geometry (gas phase, Å, at the energy minimum)

O=CC[C@@H](C=O)CCc1ccccc1, C12H14O2

28
O=CC[C@@H](C=O)CCc1ccccc1 C12H14O2
C 2.397 -2.126 0.729
C -2.600 1.163 -1.259
C -2.762 1.866 -0.068
C -1.326 0.834 -1.705
C 1.470 -0.716 -1.083
H -1.759 2.795 1.587
O 0.654 -0.946 3.123
C -0.369 1.913 0.212
H 3.445 -1.848 0.515
H 1.926 1.378 -0.933
O 2.129 -3.223 1.152
C 1.382 -1.052 0.414
H -1.091 -1.868 2.763
C -0.195 1.196 -0.970
C -1.643 2.244 0.664
H 1.700 -0.175 0.988
C -0.154 -1.436 2.371
C 0.001 -1.481 0.877
H 0.498 2.205 0.791
H 0.791 -1.370 -1.636
H -3.465 0.875 -1.839
C 1.171 0.752 -1.412
H -1.205 0.284 -2.630
H -0.780 -0.842 0.457
H 2.477 -0.938 -1.447
H -0.215 -2.500 0.548
H 1.273 0.894 -2.489
H -3.752 2.122 0.281

Rotational constants (GHz): 1.147, 0.460, 0.384

O=CC[C@@H](C=O)CS, C5H8O2S

16
O=CC[C@@H](C=O)CS C5H8O2S
C -0.078 0.287 -0.417
H -2.322 -0.159 2.272
H 2.682 -0.990 -0.500
H 0.575 1.837 1.038
C 0.929 1.246 0.178
C 0.553 -0.624 -1.459
O 2.052 1.387 -0.246
C -0.814 -0.470 0.685
S 1.711 -1.858 -0.800
H -0.224 -1.204 -1.955
H -0.120 -0.935 1.391
O -2.025 1.530 1.231
H 1.067 -0.035 -2.213
H -0.814 0.927 -0.919
C -1.794 0.366 1.458
H -1.378 -1.305 0.257

Rotational constants (GHz): 2.741, 1.050, 0.848

O=CC[C@@H](C=O)Cc1cccs1, C9H10O2S

22
O=CC[C@@H](C=O)Cc1cccs1 C9H10O2S
H 1.890 1.927 -2.306
C -0.264 1.482 0.435
H 1.502 0.649 1.329
H -2.100 1.223 1.639
H 1.125 -3.885 -1.195
H -0.020 0.563 -1.511
H -0.512 2.225 -1.575
C 0.689 -3.086 -0.620
C 0.133 1.532 -1.027
C -0.791 -1.797 0.612
H 0.000 2.433 0.913
C -0.574 -3.004 -0.110
C 0.451 0.381 1.244
C 0.309 -0.983 0.641
H -1.319 -3.773 -0.239
O -2.554 1.364 -0.311
H -1.726 -1.545 1.091
C -1.757 1.344 0.593
O 2.306 2.325 -0.385
C 1.553 1.956 -1.256
H 0.043 0.370 2.258
S 1.614 -1.702 -0.221

Rotational constants (GHz): 1.096, 0.682, 0.489

O=CC[C@@H](CB(O)O)C(F)F, C5H9BF2O3

20
O=CC[C@@H](CB(O)O)C(F)F C5H9BF2O3
O 0.249 -0.078 -2.479
C 1.310 -1.011 -0.533
H -1.014 1.181 -1.725
C 0.975 -0.915 -1.991
C 1.177 0.047 1.705
C -0.944 -0.283 0.430
H 2.395 -0.890 -0.459
F 0.596 1.032 2.434
B -1.866 0.931 0.002
O -2.863 1.325 0.840
C 0.571 0.005 0.324
H -3.365 2.052 0.466
H 1.099 -2.037 -0.212
H 0.748 0.996 -0.101
F 2.507 0.339 1.636
O -1.704 1.581 -1.181
H 1.453 -1.665 -2.640
H 1.071 -0.888 2.258
H -1.200 -0.594 1.444
H -1.194 -1.129 -0.217

Rotational constants (GHz): 1.128, 0.911, 0.560

O=CC[C@@H](CB(O)O)c1cccs1, C8H11BO3S

24
O=CC[C@@H](CB(O)O)c1cccs1 C8H11BO3S
C 0.607 0.219 2.122
H -1.236 -0.764 1.721
H 2.477 -3.645 -1.333
H -0.033 -4.354 -1.655
C -0.587 -2.313 -0.987
H -1.304 1.012 1.694
S 1.772 -1.422 -0.623
H 1.247 1.302 -0.328
H 0.228 1.276 -1.754
H 0.346 2.779 1.554
H -1.571 4.195 -0.766
C 0.065 -1.178 -0.590
O 1.163 1.269 2.375
B -0.425 2.735 -0.237
O -0.216 3.314 0.974
C -0.548 0.117 -0.131
O -1.239 3.370 -1.129
H -1.562 0.132 -0.537
C -0.714 0.141 1.410
C 1.603 -3.043 -1.151
C 0.207 1.346 -0.666
H -1.664 -2.374 -1.049
C 0.292 -3.384 -1.312
H 1.091 -0.729 2.398

Rotational constants (GHz): 1.272, 0.430, 0.379

O=CC[C@@H](CC(=O)O)C1CCC1, C9H14O3

26
O=CC[C@@H](CC(=O)O)C1CCC1 C9H14O3
O -0.861 -3.064 1.589
H 1.615 1.239 1.182
H 0.779 2.070 -0.105
H 1.344 0.888 -2.385
C -0.092 2.344 1.780
O 0.700 3.346 2.211
C -0.140 0.192 0.446
H 0.812 -1.166 1.859
H 0.012 -2.644 -1.222
H -1.168 0.474 0.197
H 1.195 -1.502 -3.115
H -0.421 0.930 -2.181
C -0.178 -0.760 1.646
H -0.431 -1.073 -3.675
C -0.256 -1.624 -1.484
H -0.532 -0.210 2.523
H -2.165 -1.598 1.167
H 0.164 3.876 2.816
C 0.247 -1.051 -2.826
C 0.485 -0.466 -0.770
C 0.621 1.465 0.791
H -1.337 -1.504 -1.392
O -1.229 2.214 2.151
C 0.469 0.300 -2.114
H 1.507 -0.778 -0.537
C -1.138 -1.898 1.448

Rotational constants (GHz): 1.141, 0.606, 0.429